Bond strengths, calculated (isolated molecules, 298.15 K, machine-learned potential, ±2 kJ/mol)

CN(C)c1cccc(CCC(F)(F)F)c1

bond: radicals formed, bond dissociation enthalpy (kJ/mol)
C-N: methyl radical ([CH3]) + C[N]c1cccc(CCC(F)(F)F)c1, 293.5
C-N: C[N]C + FC(F)(F)CCc1c[c]ccc1, 396.6
C-C: CN(C)c1c[c]ccc1 + [CH2]CC(F)(F)F, 432.8
C-C: [CH2]c1cccc(N(C)C)c1 + [CH2]C(F)(F)F, 341.3
C-C: [CH2]Cc1cccc(N(C)C)c1 + F[C](F)F, 428.0
C-F: CN(C)c1cccc(CC[C](F)F)c1 + fluorine atom ([F]), 534.1
C-H: [CH2]N(C)c1cccc(CCC(F)(F)F)c1 + hydrogen atom ([H]), 377.3
C-H: CN(C)c1[c]ccc(CCC(F)(F)F)c1 + hydrogen atom ([H]), 466.9
C-H: CN(C)c1c[c]cc(CCC(F)(F)F)c1 + hydrogen atom ([H]), 469.7
C-H: CN(C)c1cc[c]c(CCC(F)(F)F)c1 + hydrogen atom ([H]), 476.2
C-H: CN(C)c1cccc([CH]CC(F)(F)F)c1 + hydrogen atom ([H]), 373.4
C-H: CN(C)c1cccc(C[CH]C(F)(F)F)c1 + hydrogen atom ([H]), 429.2
C-H: CN(C)c1[c]c(CCC(F)(F)F)ccc1 + hydrogen atom ([H]), 465.8

CSC1COC(C(C)C)C1

C-S: methyl radical ([CH3]) + CC(C)C1CC([S])CO1, 311.2
C-S: C[S] + CC(C)C1C[CH]CO1, 297.1
C-C: CSC1C[CH]OC1 + isopropyl radical (C[CH]C), 356.0
C-C: C[CH]C1CC(SC)CO1 + methyl radical ([CH3]), 376.2
C-H: [CH2]SC1COC(C(C)C)C1 + hydrogen atom ([H]), 392.0
C-H: CS[C]1COC(C(C)C)C1 + hydrogen atom ([H]), 385.5
C-H: CSC1[CH]OC(C(C)C)C1 + hydrogen atom ([H]), 384.1
C-H: CSC1CO[C](C(C)C)C1 + hydrogen atom ([H]), 392.5
C-H: CSC1COC([C](C)C)C1 + hydrogen atom ([H]), 410.4
C-H: [CH2]C(C)C1CC(SC)CO1 + hydrogen atom ([H]), 426.5
C-H: CSC1[CH]C(C(C)C)OC1 + hydrogen atom ([H]), 407.8

COC(=O)c1ccc2cc(F)oc2c1

C-O: methyl radical ([CH3]) + [O]C(=O)c1ccc2cc(F)oc2c1, 367.0
C-O: methoxy radical (C[O]) + O=[C]c1ccc2cc(F)oc2c1, 420.7
C-C: CO[C]=O + Fc1cc2cc[c]cc2o1, 455.0
C-F: COC(=O)c1ccc2c[c]oc2c1 + fluorine atom ([F]), 549.7
C-H: [CH2]OC(=O)c1ccc2cc(F)oc2c1 + hydrogen atom ([H]), 415.2
C-H: COC(=O)c1[c]cc2cc(F)oc2c1 + hydrogen atom ([H]), 478.0
C-H: COC(=O)c1c[c]c2cc(F)oc2c1 + hydrogen atom ([H]), 477.0
C-H: COC(=O)c1ccc2[c]c(F)oc2c1 + hydrogen atom ([H]), 511.5
C-H: COC(=O)c1[c]c2oc(F)cc2cc1 + hydrogen atom ([H]), 486.8

CC(C)c1cc2cccc(S(C)(=O)=O)c2[nH]1

C-C: methyl radical ([CH3]) + C[CH]c1cc2cccc(S(C)(=O)=O)c2[nH]1, 311.4
C-C: isopropyl radical (C[CH]C) + CS(=O)(=O)c1cccc2c[c][nH]c12, 459.8
C-S: CC(C)c1cc2ccc[c]c2[nH]1 + C[S](=O)=O, 370.9
C-S: CC(C)c1cc2cccc([S](=O)=O)c2[nH]1 + methyl radical ([CH3]), 301.1
C-H: [CH2]C(C)c1cc2cccc(S(C)(=O)=O)c2[nH]1 + hydrogen atom ([H]), 427.0
C-H: C[C](C)c1cc2cccc(S(C)(=O)=O)c2[nH]1 + hydrogen atom ([H]), 348.8
C-H: CC(C)c1[c]c2cccc(S(C)(=O)=O)c2[nH]1 + hydrogen atom ([H]), 501.3
C-H: CC(C)c1cc2[c]ccc(S(C)(=O)=O)c2[nH]1 + hydrogen atom ([H]), 472.9
C-H: CC(C)c1cc2c[c]cc(S(C)(=O)=O)c2[nH]1 + hydrogen atom ([H]), 474.8
C-H: CC(C)c1cc2cc[c]c(S(C)(=O)=O)c2[nH]1 + hydrogen atom ([H]), 479.6
C-H: [CH2]S(=O)(=O)c1cccc2cc(C(C)C)[nH]c12 + hydrogen atom ([H]), 435.1
N-H: CC(C)C1=Cc2cccc(S(C)(=O)=O)c2[N]1 + hydrogen atom ([H]), 406.2

CC(=O)CC(O)CC(F)(F)F

C-C: methyl radical ([CH3]) + O=[C]CC(O)CC(F)(F)F, 362.4
C-C: acetyl radical (C[C]=O) + [CH2]C(O)CC(F)(F)F, 363.7
C-C: [CH2]C(C)=O + O[CH]CC(F)(F)F, 347.5
C-O: CC(=O)C[CH]CC(F)(F)F + hydroxyl radical ([OH]), 406.7
C-C: CC(=O)C[CH]O + [CH2]C(F)(F)F, 370.6
C-C: [CH2]C(O)CC(C)=O + F[C](F)F, 423.4
C-F: CC(=O)CC(O)C[C](F)F + fluorine atom ([F]), 530.7
C-H: [CH2]C(=O)CC(O)CC(F)(F)F + hydrogen atom ([H]), 403.4
C-H: CC(=O)[CH]C(O)CC(F)(F)F + hydrogen atom ([H]), 396.7
C-H: CC(=O)C[C](O)CC(F)(F)F + hydrogen atom ([H]), 389.8
O-H: CC(=O)CC([O])CC(F)(F)F + hydrogen atom ([H]), 454.6
C-H: CC(=O)CC(O)[CH]C(F)(F)F + hydrogen atom ([H]), 429.0

CC(=O)Nc1nc(C(C)=O)c[nH]1

C-C: methyl radical ([CH3]) + CC(=O)c1c[nH]c(N[C]=O)n1, 384.3
C-N: acetyl radical (C[C]=O) + CC(=O)c1c[nH]c([NH])n1, 343.4
C-N: CC([NH])=O + CC(=O)c1c[nH][c]n1, 506.1
C-C: CC(=O)Nc1n[c]c[nH]1 + acetyl radical (C[C]=O), 443.8
C-C: CC(=O)Nc1nc([C]=O)c[nH]1 + methyl radical ([CH3]), 364.7
C-H: [CH2]C(=O)Nc1nc(C(C)=O)c[nH]1 + hydrogen atom ([H]), 409.0
N-H: CC(=O)[N]c1nc(C(C)=O)c[nH]1 + hydrogen atom ([H]), 392.6
C-H: [CH2]C(=O)c1c[nH]c(NC(C)=O)n1 + hydrogen atom ([H]), 401.0
C-H: CC(=O)Nc1nc(C(C)=O)[c][nH]1 + hydrogen atom ([H]), 510.8
N-H: CC(=O)NC1=NC(C(C)=O)=C[N]1 + hydrogen atom ([H]), 382.1

C=Cc1cnc(C(C)C)nc1

C-C: vinyl radical ([CH]=C) + CC(C)c1nc[c]cn1, 491.5
C-C: C=Cc1cn[c]nc1 + isopropyl radical (C[CH]C), 422.5
C-C: C=Cc1cnc([CH]C)nc1 + methyl radical ([CH3]), 320.3
C-H: [CH]=Cc1cnc(C(C)C)nc1 + hydrogen atom ([H]), 464.5
C-H: C=[C]c1cnc(C(C)C)nc1 + hydrogen atom ([H]), 434.0
C-H: C=Cc1[c]nc(C(C)C)nc1 + hydrogen atom ([H]), 438.3
C-H: C=Cc1cnc([C](C)C)nc1 + hydrogen atom ([H]), 353.3
C-H: [CH2]C(C)c1ncc(C=C)cn1 + hydrogen atom ([H]), 428.2

CS(=O)(=O)c1cc(O)sn1

C-S: methyl radical ([CH3]) + O=[S](=O)c1cc(O)sn1, 315.6
C-S: C[S](=O)=O + Oc1c[c]ns1, 324.3
C-O: CS(=O)(=O)c1c[c]sn1 + hydroxyl radical ([OH]), 469.3
C-H: [CH2]S(=O)(=O)c1cc(O)sn1 + hydrogen atom ([H]), 439.5
C-H: CS(=O)(=O)c1[c]c(O)sn1 + hydrogen atom ([H]), 498.5
O-H: CS(=O)(=O)c1cc([O])sn1 + hydrogen atom ([H]), 345.6